Proton affinities of O=P(O)(O)OCCF, computed (gas phase, 298.15 K, ±1.9 kJ/mol)

ion formed: atom | proton affinity (kJ/mol)
- OP(O)(=[OH+])OCCF: O | 867
- O=P(O)([OH2+])OCCF: O | 746
- O=P(O)(O)[OH+]CCF: O | 735